Computed reaction enthalpies from bond strengths (isolated molecules, 298.15 K, bond dissociation enthalpies in kJ/mol, ±2 kJ/mol)

C#C[SiH2]Cc1ccc(OC)cc1 + S → C#CS + COc1ccc(C[SiH3])cc1
Broken: C-Si in C#C[SiH2]Cc1ccc(OC)cc1 539.6, S-H in S 380.5
Formed: C-S in C#CS 449.8, Si-H in COc1ccc(C[SiH3])cc1 385.4
ΔH = 920.1 - 835.2 = 84.9 kJ/mol

C=C(C)C[SiH2]C1CC1 + Cl → ClC[SiH2]C1CC1 + C=CC
Broken: C-C in C=C(C)C[SiH2]C1CC1 405.9, Cl-H in Cl 431.1
Formed: C-Cl in ClC[SiH2]C1CC1 337.8, C-H in C=CC 450.4
ΔH = 837.0 - 788.2 = 48.8 kJ/mol

C=CCC[SiH2]CO + Br → C=CCC[SiH2]Br + CO
Broken: Si-C in C=CCC[SiH2]CO 333.7, Br-H in Br 364.7
Formed: Si-Br in C=CCC[SiH2]Br 404.0, C-H in CO 401.6
ΔH = 698.4 - 805.6 = -107.2 kJ/mol